Reaction enthalpies from bond strengths, computed (isolated molecules, 298.15 K, bond dissociation enthalpies in kcal/mol, ±0.5 kcal/mol)

CC(=O)OCCCBr + S -> CS + O=COCCCBr: ΔH 11.8 kcal/mol
  broken: C-C in CC(=O)OCCCBr 94.4, S-H in S 90.9
  formed: C-S in CS 74.4, C-H in O=COCCCBr 99.1